A relaxed molecule: calculated positions (pm); atoms in the order of the SMILES, hydrogens last

**C=C[C@H]1C(=O)NC(=O)[C@H]1C(=O)O**

atom x y z
C1 -149.9 -168.6 105.8
C2 -136.8 -37.8 85.6
C3 -7.7 39.9 96.0
C4 107.8 -53.5 128.9
O5 135.7 -104.0 234.1
N6 176.6 -77.3 9.5
C7 133.7 -0.6 -95.2
O8 170.0 -10.6 -210.4
C9 36.5 101.4 -38.5
C10 -73.0 150.1 -132.5
O11 -171.9 203.4 -90.3
O12 -49.4 136.2 -262.6
H13 -67.4 -232.1 135.1
H14 -246.6 -215.5 95.2
H15 -222.6 22.1 58.5
H16 -16.7 115.6 173.7
H17 249.4 -146.4 1.0
H18 97.6 190.1 -18.4
H19 34.6 87.9 -275.9

Bonds of each atom but hydrogen, with their lengths:
C1: C2 133.0, H13 108.2, H14 108.0
C2: C1 133.0, C3 151.0, H15 108.1
C3: C2 151.0, C4 152.1, C9 154.4, H16 108.9
C4: C3 152.1, O5 120.0, N6 139.8
O5: C4 120.0
N6: C4 139.8, C7 136.7, H17 100.7
C7: N6 136.7, O8 121.2, C9 151.9
O8: C7 121.2
C9: C3 154.4, C7 151.9, C10 152.3, H18 109.6
C10: C9 152.3, O11 120.0, O12 133.0
O11: C10 120.0
O12: C10 133.0, H19 97.8

Double bonds: C1=C2, C4=O5, C7=O8, C10=O11

Angles: C1–C2–C3 125°, C2–C3–C4 110°, C2–C3–C9 113°, C4–C3–C9 102°, C3–C4–O5 129°, C3–C4–N6 107°, O5–C4–N6 124°, C4–N6–C7 114°, N6–C7–O8 126°, N6–C7–C9 107°, O8–C7–C9 127°, C3–C9–C7 104°, C3–C9–C10 117°, C7–C9–C10 116°, C9–C10–O11 121°, C9–C10–O12 116°, O11–C10–O12 122°